# Bond dissociation enthalpy by substituent (calculated, isolated molecules, 298.15 K, from a machine-learned potential, ±0.6 kcal/mol)

| substituent | molecule | product | bond dissociation enthalpy (kcal/mol) |
| --- | --- | --- | --- |
| acetamido | CC(=O)NCCc1cccc(NC(C)=O)c1 | CC(=O)NCCc1[c]c(NC(C)=O)ccc1 + [H] | 110.2 |
| carbamoyl | CC(=O)Nc1cccc(CCC(N)=O)c1 | CC(=O)Nc1[c]c(CCC(N)=O)ccc1 + [H] | 110.7 |
| hydroxymethyl | CC(=O)Nc1cccc(CCCO)c1 | CC(=O)Nc1[c]c(CCCO)ccc1 + [H] | 111.6 |
| carboxy | CC(=O)Nc1cccc(CCC(=O)O)c1 | CC(=O)Nc1[c]c(CCC(=O)O)ccc1 + [H] | 111.8 |
| aminomethyl | CC(=O)Nc1cccc(CCCN)c1 | CC(=O)Nc1[c]c(CCCN)ccc1 + [H] | 112.1 |
| methylsulfonyl | CC(=O)Nc1cccc(CCS(C)(=O)=O)c1 | CC(=O)Nc1[c]c(CCS(C)(=O)=O)ccc1 + [H] | 112.3 |
| phenyl | CC(=O)Nc1cccc(CCc2ccccc2)c1 | CC(=O)Nc1[c]c(CCc2ccccc2)ccc1 + [H] | 112.8 |
| bromo | CC(=O)Nc1cccc(CCBr)c1 | CC(=O)Nc1[c]c(CCBr)ccc1 + [H] | 112.8 |
| nitro | CC(=O)Nc1cccc(CC[N+](=O)[O-])c1 | CC(=O)Nc1[c]c(CC[N+](=O)[O-])ccc1 + [H] | 112.8 |
| chloro | CC(=O)Nc1cccc(CCCl)c1 | CC(=O)Nc1[c]c(CCCl)ccc1 + [H] | 112.8 |
| acetoxy | CC(=O)Nc1cccc(CCOC(C)=O)c1 | CC(=O)Nc1[c]c(CCOC(C)=O)ccc1 + [H] | 112.9 |
| dimethylamino | CC(=O)Nc1cccc(CCN(C)C)c1 | CC(=O)Nc1[c]c(CCN(C)C)ccc1 + [H] | 112.9 |
| methyl | CCCc1cccc(NC(C)=O)c1 | CCCc1[c]c(NC(C)=O)ccc1 + [H] | 113.0 |
| ethyl | CCCCc1cccc(NC(C)=O)c1 | CCCCc1[c]c(NC(C)=O)ccc1 + [H] | 113.0 |
| H | CCc1cccc(NC(C)=O)c1 | CCc1[c]c(NC(C)=O)ccc1 + [H] | 113.0 |
| cyclopropyl | CC(=O)Nc1cccc(CCC2CC2)c1 | CC(=O)Nc1[c]c(CCC2CC2)ccc1 + [H] | 113.0 |
| vinyl | C=CCCc1cccc(NC(C)=O)c1 | C=CCCc1[c]c(NC(C)=O)ccc1 + [H] | 113.1 |
| tert-butyl | CC(=O)Nc1cccc(CCC(C)(C)C)c1 | CC(=O)Nc1[c]c(CCC(C)(C)C)ccc1 + [H] | 113.1 |
| ethynyl | C#CCCc1cccc(NC(C)=O)c1 | C#CCCc1[c]c(NC(C)=O)ccc1 + [H] | 113.1 |
| amino | CC(=O)Nc1cccc(CCN)c1 | CC(=O)Nc1[c]c(CCN)ccc1 + [H] | 113.1 |
| hydroxy | CC(=O)Nc1cccc(CCO)c1 | CC(=O)Nc1[c]c(CCO)ccc1 + [H] | 113.1 |
| cyano | CC(=O)Nc1cccc(CCC#N)c1 | CC(=O)Nc1[c]c(CCC#N)ccc1 + [H] | 113.2 |
| methylthio | CSCCc1cccc(NC(C)=O)c1 | CSCCc1[c]c(NC(C)=O)ccc1 + [H] | 113.2 |
| mercapto | CC(=O)Nc1cccc(CCS)c1 | CC(=O)Nc1[c]c(CCS)ccc1 + [H] | 113.2 |
| fluoro | CC(=O)Nc1cccc(CCF)c1 | CC(=O)Nc1[c]c(CCF)ccc1 + [H] | 113.3 |
| methoxy | COCCc1cccc(NC(C)=O)c1 | COCCc1[c]c(NC(C)=O)ccc1 + [H] | 113.3 |
| isopropyl | CC(=O)Nc1cccc(CCC(C)C)c1 | CC(=O)Nc1[c]c(CCC(C)C)ccc1 + [H] | 113.4 |
| trifluoromethyl | CC(=O)Nc1cccc(CCC(F)(F)F)c1 | CC(=O)Nc1[c]c(CCC(F)(F)F)ccc1 + [H] | 113.4 |
| formyl | CC(=O)Nc1cccc(CCC=O)c1 | CC(=O)Nc1[c]c(CCC=O)ccc1 + [H] | 113.5 |
| methoxycarbonyl | COC(=O)CCc1cccc(NC(C)=O)c1 | COC(=O)CCc1[c]c(NC(C)=O)ccc1 + [H] | 113.6 |
| acetyl | CC(=O)CCc1cccc(NC(C)=O)c1 | CC(=O)CCc1[c]c(NC(C)=O)ccc1 + [H] | 113.7 |

| substituent | molecule | product | bond dissociation enthalpy (kcal/mol) |
| --- | --- | --- | --- |
| vinyl | C=CC(N)C(=O)OCC(C)=O | C=C[CH]C(=O)OCC(C)=O + [NH2] | 67.9 |
| amino | CC(=O)COC(=O)C(N)N | CC(=O)COC(=O)[CH]N + [NH2] | 68.9 |
| dimethylamino | CC(=O)COC(=O)C(N)N(C)C | CC(=O)COC(=O)[CH]N(C)C + [NH2] | 69.0 |
| ethynyl | C#CC(N)C(=O)OCC(C)=O | C#C[CH]C(=O)OCC(C)=O + [NH2] | 70.6 |
| phenyl | CC(=O)COC(=O)C(N)c1ccccc1 | CC(=O)COC(=O)[CH]c1ccccc1 + [NH2] | 71.0 |
| mercapto | CC(=O)COC(=O)C(N)S | CC(=O)COC(=O)[CH]S + [NH2] | 71.1 |
| acetamido | CC(=O)COC(=O)C(N)NC(C)=O | CC(=O)COC(=O)[CH]NC(C)=O + [NH2] | 71.6 |
| methylthio | CSC(N)C(=O)OCC(C)=O | CS[CH]C(=O)OCC(C)=O + [NH2] | 73.9 |
| cyano | CC(=O)COC(=O)C(N)C#N | CC(=O)COC(=O)[CH]C#N + [NH2] | 75.3 |
| hydroxy | CC(=O)COC(=O)C(N)O | CC(=O)COC(=O)[CH]O + [NH2] | 75.4 |
| cyclopropyl | CC(=O)COC(=O)C(N)C1CC1 | CC(=O)COC(=O)[CH]C1CC1 + [NH2] | 76.9 |
| formyl | CC(=O)COC(=O)C(N)C=O | CC(=O)COC(=O)[CH]C=O + [NH2] | 77.8 |
| carboxy | CC(=O)COC(=O)C(N)C(=O)O | CC(=O)COC(=O)[CH]C(=O)O + [NH2] | 79.9 |
| acetyl | CC(=O)COC(=O)C(N)C(C)=O | CC(=O)[CH]C(=O)OCC(C)=O + [NH2] | 80.1 |
| methoxy | COC(N)C(=O)OCC(C)=O | CO[CH]C(=O)OCC(C)=O + [NH2] | 80.2 |
| methyl | CC(=O)COC(=O)C(C)N | C[CH]C(=O)OCC(C)=O + [NH2] | 80.3 |
| tert-butyl | CC(=O)COC(=O)C(N)C(C)(C)C | CC(=O)COC(=O)[CH]C(C)(C)C + [NH2] | 80.8 |
| carbamoyl | CC(=O)COC(=O)C(N)C(N)=O | CC(=O)COC(=O)[CH]C(N)=O + [NH2] | 80.9 |
| isopropyl | CC(=O)COC(=O)C(N)C(C)C | CC(=O)COC(=O)[CH]C(C)C + [NH2] | 81.1 |
| ethyl | CCC(N)C(=O)OCC(C)=O | CC[CH]C(=O)OCC(C)=O + [NH2] | 81.2 |
| H | CC(=O)COC(=O)CN | [CH2]C(=O)OCC(C)=O + [NH2] | 82.0 |
| benzyl | CC(=O)COC(=O)C(N)Cc1ccccc1 | CC(=O)COC(=O)[CH]Cc1ccccc1 + [NH2] | 82.1 |
| methoxycarbonyl | COC(=O)C(N)C(=O)OCC(C)=O | COC(=O)[CH]C(=O)OCC(C)=O + [NH2] | 82.3 |
| aminomethyl | CC(=O)COC(=O)C(N)CN | CC(=O)COC(=O)[CH]CN + [NH2] | 82.4 |
| acetoxy | CC(=O)COC(=O)C(N)OC(C)=O | CC(=O)COC(=O)[CH]OC(C)=O + [NH2] | 83.6 |
| chloro | CC(=O)COC(=O)C(N)Cl | CC(=O)COC(=O)[CH]Cl + [NH2] | 83.9 |
| hydroxymethyl | CC(=O)COC(=O)C(N)CO | CC(=O)COC(=O)[CH]CO + [NH2] | 84.0 |
| bromo | CC(=O)COC(=O)C(N)Br | CC(=O)COC(=O)[CH]Br + [NH2] | 85.2 |
| trifluoromethyl | CC(=O)COC(=O)C(N)C(F)(F)F | CC(=O)COC(=O)[CH]C(F)(F)F + [NH2] | 85.4 |
| methylsulfonyl | CC(=O)COC(=O)C(N)S(C)(=O)=O | CC(=O)COC(=O)[CH]S(C)(=O)=O + [NH2] | 86.8 |
| fluoro | CC(=O)COC(=O)C(N)F | CC(=O)COC(=O)[CH]F + [NH2] | 88.5 |
| nitro | CC(=O)COC(=O)C(N)[N+](=O)[O-] | CC(=O)COC(=O)[CH][N+](=O)[O-] + [NH2] | 90.6 |

| substituent | molecule | product | bond dissociation enthalpy (kcal/mol) |
| --- | --- | --- | --- |
| dimethylamino | CN(C)c1cccnc1CN | CN(C)c1c[c]cnc1CN + [H] | 112.5 |
| amino | NCc1ncccc1N | NCc1nc[c]cc1N + [H] | 112.8 |
| isopropyl | CC(C)c1cccnc1CN | CC(C)c1c[c]cnc1CN + [H] | 112.9 |
| vinyl | C=Cc1cccnc1CN | C=Cc1c[c]cnc1CN + [H] | 113.1 |
| hydroxymethyl | NCc1ncccc1CO | NCc1nc[c]cc1CO + [H] | 113.2 |
| cyclopropyl | NCc1ncccc1C1CC1 | NCc1nc[c]cc1C1CC1 + [H] | 113.3 |
| H | NCc1ccccn1 | NCc1cc[c]cn1 + [H] | 113.3 |
| methylthio | CSc1cccnc1CN | CSc1c[c]cnc1CN + [H] | 113.3 |
| acetyl | CC(=O)c1cccnc1CN | CC(=O)c1c[c]cnc1CN + [H] | 113.5 |
| chloro | NCc1ncccc1Cl | NCc1nc[c]cc1Cl + [H] | 113.6 |
| carboxymethyl | NCc1ncccc1CC(=O)O | NCc1nc[c]cc1CC(=O)O + [H] | 113.6 |
| carboxy | NCc1ncccc1C(=O)O | NCc1nc[c]cc1C(=O)O + [H] | 113.8 |